Electron affinities of radicals, computed (gas phase, 298.15 K, ±0.02 eV):

radical: anion; electron affinity (eV)
C#CC1CCC1N[NH]: C#CC1CCC1N[NH-]; 0.269
C#CC1CCC1[N]N: C#CC1CCC1[N-]N; 0.474
C#CC1CCC[N]1: C#CC1CCC[N-]1; 1.022
C#CC1CCC[N]C1: C#CC1CCC[N-]C1; 1.052
[C]#CC1CCCNC1: [C-]#CC1CCCNC1; 2.941
[C]#CC1CCCCCC1: [C-]#CC1CCCCCC1; 2.942
[C]#CC1CCCN1: [C-]#CC1CCCN1; 3.011
[C]#CC1CCCCS1: [C-]#CC1CCCCS1; 3.155
[C]#CC1CCC1NN: [C-]#CC1CCC1NN; 3.201
[C]#CC1CCCN1C#N: [C-]#CC1CCCN1C#N; 3.476